Electron affinities of radicals (calculated, gas phase, 298.15 K, from a machine-learned potential, ±0.02 eV)

radical: anion, electron affinity (eV)
[CH2]C(=O)OCCCCCF: [CH2-]C(=O)OCCCCCF, 1.898
O=C([CH]c1ccc(Cl)cc1)Oc1ccccc1: O=C([CH-]c1ccc(Cl)cc1)Oc1ccccc1, 2.634